## Proton affinities, computed (gas phase, 298.15 K, from a machine-learned potential, ±2 kJ/mol)

### NC(=O)Cc1ccc(F)cc1

ion formed: atom, proton affinity (kJ/mol)
NC(=[OH+])Cc1ccc(F)cc1: O, 889

### CS(=O)(=O)CC(=O)C=C(O)c1ccc(N)cc1

CS(=O)(=O)CC(=[OH+])C=C(O)c1ccc(N)cc1: O, 900
CS(=O)(=O)CC(=O)C=C(O)c1ccc([NH3+])cc1: N, 860

### C1=CN(Cc2ccccc2)C=CN1

C1=C[NH+](Cc2ccccc2)C=CN1: N, 968
C1=CN(Cc2ccccc2)C=C[NH2+]1: N, 934